A molecule relaxed and distorted, computed positions (Å). Atoms in the order of the SMILES, hydrogens last

**N=C(CBr)C(F)F**

Relaxed:
atom x y z
N1 -1.584 0.253 -0.594
C2 -0.426 0.095 -0.110
C3 0.757 -0.638 -0.684
Br4 0.397 -1.414 -2.411
C5 -0.169 0.722 1.240
F6 0.869 1.594 1.148
F7 0.203 -0.239 2.126
H8 -1.654 -0.206 -1.504
H9 1.054 -1.447 -0.023
H10 1.597 0.040 -0.806
H11 -1.046 1.240 1.615

0.529 eV higher:
atom x y z
N1 -1.584 0.253 -0.594
C2 -0.426 0.095 -0.110
C3 0.859 -0.557 -0.698
Br4 0.397 -1.414 -2.411
C5 -0.169 0.722 1.240
F6 0.869 1.594 1.148
F7 0.203 -0.239 2.126
H8 -1.654 -0.206 -1.504
H9 1.054 -1.447 -0.023
H10 1.597 0.040 -0.806
H11 -1.046 1.240 1.615